**Calculated electron affinities of radicals (isolated molecules, 298.15 K, ±0.03 eV)**

radical,anion,electron affinity (eV)
[NH]c1cc(Cl)cc(-c2ccccc2)c1,[NH-]c1cc(Cl)cc(-c2ccccc2)c1,2.120